## Electron affinities of radicals, computed (isolated molecules, 298.15 K, from a machine-learned potential, ±0.6 kcal/mol)

radical: anion, electron affinity (kcal/mol)
- [C]#CCC(=O)NCc1ccccc1: [C-]#CCC(=O)NCc1ccccc1, 81.1
- C#C[CH]C(=O)NCc1ccccc1: C#C[CH-]C(=O)NCc1ccccc1, 47.1
- C#CCC(=O)[N]Cc1ccccc1: C#CCC(=O)[N-]Cc1ccccc1, 70.5
- COC(=O)[CH]N(C)C(=O)CBr: COC(=O)[CH-]N(C)C(=O)CBr, 51.0
- COC(=O)CN(C)C(=O)[CH]Br: COC(=O)CN(C)C(=O)[CH-]Br, 46.3
- [O]P(=O)(O)Oc1cccc(C2CC2)c1: O=P([O-])(O)Oc1cccc(C2CC2)c1, 106.3
- CC1C[N]C(C(C)C)N(C(C)(C)C)C1: CC1C[N-]C(C(C)C)N(C(C)(C)C)C1, 23.8
- CCOC1CC(C(=O)N(C([O])=O)c2cc[nH]n2)(C(F)(F)F)OC1N: CCOC1CC(C(=O)N(C(=O)[O-])c2cc[nH]n2)(C(F)(F)F)OC1N, 99.4
- CCC[N]C(=O)OCOC: CCC[N-]C(=O)OCOC, 65.7
- [CH2]C(=O)OCC=CC(=O)CC(C)C: [CH2-]C(=O)OCC=CC(=O)CC(C)C, 48.7
- CC(=O)OCC=CC(=O)[CH]C(C)C: CC(=O)OCC=CC(=O)[CH-]C(C)C, 49.2
- NC(F)CB([O])O: NC(F)CB([O-])O, 76.9
- [CH2]C(=O)NC=CCc1ccncc1: [CH2-]C(=O)NC=CCc1ccncc1, 47.2
- CC(=O)[N]C=CCc1ccncc1: CC(=O)[N-]C=CCc1ccncc1, 63.4
- [O]C(=O)c1c[nH]c(Cc2ccccc2)n1: O=C([O-])c1c[nH]c(Cc2ccccc2)n1, 75.8
- O=C(O)C1=C[N]C(Cc2ccccc2)=N1: O=C(O)c1c[n-]c(Cc2ccccc2)n1, 81.2
- COC(=O)C1=C[N]c2cc(C3CC3)ccc21: COC(=O)c1c[n-]c2cc(C3CC3)ccc12, 67.8
- [CH2]S(=O)(=O)c1cc(S(C)(=O)=O)[nH]n1: [CH2-]S(=O)(=O)c1cc(S(C)(=O)=O)[nH]n1, 61.0
- [CH2]S(=O)(=O)c1cc(S(C)(=O)=O)n[nH]1: [CH2-]S(=O)(=O)c1cc(S(C)(=O)=O)n[nH]1, 71.8
- CS(=O)(=O)C1=CC(S(C)(=O)=O)=N[N]1: CS(=O)(=O)c1cc(S(C)(=O)=O)[n-]n1, 109.4